Relaxed molecules, calculated positions (Å). Atoms in the order of the SMILES, hydrogens last

## O=CC[C@H](Cl)CF

Angles: O1–C2–C3 124°, C2–C3–C4 113°, C3–C4–Cl5 109°, C3–C4–C6 113°, Cl5–C4–C6 110°, C4–C6–F7 110°

Positions:
O1 1.514 0.112 -1.600
C2 0.770 1.007 -1.279
C3 -0.458 0.823 -0.431
C4 -0.623 -0.593 0.082
Cl5 -2.266 -0.773 0.773
C6 0.408 -0.975 1.116
F7 0.442 -0.031 2.129
H8 0.956 2.039 -1.619
H9 -1.319 1.107 -1.042
H10 -0.427 1.531 0.399
H11 -0.557 -1.305 -0.738
H12 0.169 -1.938 1.560
H13 1.391 -1.005 0.649

## CS(=O)(=O)CC(=O)/C=C/[C@H]1CO1

Angles: C1–S2–O3 109°, C1–S2–O4 109°, C1–S2–C5 104°, O3–S2–O4 120°, O3–S2–C5 107°, O4–S2–C5 108°, S2–C5–C6 113°, C5–C6–O7 119°, C5–C6–C8 120°, O7–C6–C8 121°, C6–C8–C9 124°, C8–C9–C10 123°, C9–C10–C11 120°, C9–C10–O12 115°, C11–C10–O12 59°, C10–C11–O12 59°, C10–O12–C11 62°

Positions:
C1 2.286 1.671 -1.735
S2 0.544 1.589 -1.486
O3 -0.099 2.360 -2.507
O4 0.268 1.857 -0.104
C5 0.142 -0.123 -1.800
C6 0.848 -1.078 -0.853
O7 1.957 -1.484 -1.149
C8 0.203 -1.488 0.400
C9 -0.910 -0.935 0.894
C10 -1.471 -1.295 2.202
C11 -2.143 -0.270 3.008
O12 -2.901 -1.239 2.291
H13 2.511 1.398 -2.761
H14 2.785 1.007 -1.036
H15 2.554 2.709 -1.546
H16 0.450 -0.343 -2.820
H17 -0.944 -0.154 -1.729
H18 0.740 -2.251 0.951
H19 -1.436 -0.150 0.365
H20 -1.023 -2.139 2.710
H21 -2.155 -0.380 4.085
H22 -2.206 0.740 2.623

## O=C(C[SiH3])O/N=C\c1cccs1

Angles: O1–C2–C3 126°, O1–C2–O5 116°, C3–C2–O5 118°, C2–C3–Si4 112°, C2–O5–N6 115°, O5–N6–C7 110°, N6–C7–C8 131°, C7–C8–C9 123°, C7–C8–S12 126°, C9–C8–S12 111°, C8–C9–C10 113°, C9–C10–C11 112°, C10–C11–S12 113°, C8–S12–C11 92°

Positions:
O1 -1.678 1.763 1.988
C2 -1.088 0.728 1.884
C3 -0.665 -0.146 3.016
Si4 1.111 0.193 3.554
O5 -0.743 0.344 0.605
N6 -0.048 -0.877 0.523
C7 0.260 -1.122 -0.698
C8 0.013 -0.371 -1.907
C9 0.430 -0.802 -3.150
C10 0.081 0.088 -4.188
C11 -0.596 1.181 -3.714
S12 -0.811 1.138 -2.025
H13 -1.320 0.088 3.853
H14 -0.741 -1.198 2.756
H15 2.043 0.018 2.428
H16 1.208 1.573 4.062
H17 1.447 -0.755 4.633
H18 0.796 -2.056 -0.818
H19 0.966 -1.728 -3.292
H20 0.316 -0.069 -5.229
H21 -0.980 2.013 -4.282

## O=C(O)C[C@H]1C[C@@H]1/C=C\[N+](=O)[O-]

Angles: O1–C2–O3 123°, O1–C2–C4 126°, O3–C2–C4 111°, C2–C4–C5 112°, C4–C5–C6 120°, C4–C5–C7 118°, C6–C5–C7 61°, C5–C6–C7 60°, C5–C7–C6 59°, C5–C7–C8 117°, C6–C7–C8 117°, C7–C8–C9 131°, C8–C9–N10 125°, C9–N10–O11 116°, C9–N10–O12 120°, O11–N10–O12 125°

Positions:
O1 -1.870 -0.166 1.927
C2 -0.885 0.331 2.404
O3 -0.519 0.145 3.687
C4 0.074 1.242 1.684
C5 -0.173 1.260 0.205
C6 0.920 1.647 -0.727
C7 0.494 0.192 -0.635
C8 -0.276 -0.355 -1.750
C9 -0.308 -1.581 -2.277
N10 0.475 -2.711 -1.822
O11 0.288 -3.761 -2.425
O12 1.259 -2.576 -0.890
H13 -1.185 -0.433 4.080
H14 1.092 0.921 1.910
H15 -0.035 2.239 2.117
H16 -1.181 1.518 -0.085
H17 1.887 1.887 -0.311
H18 0.660 2.187 -1.625
H19 1.162 -0.479 -0.124
H20 -0.944 0.349 -2.237
H21 -0.937 -1.856 -3.107

## N#Cc1ccc([C@](O)(C#N)CO)cc1

Angles: N1–C2–C3 180°, C2–C3–C4 120°, C2–C3–C14 120°, C4–C3–C14 120°, C3–C4–C5 120°, C4–C5–C6 120°, C5–C6–C7 119°, C5–C6–C13 120°, C7–C6–C13 120°, C6–C7–O8 110°, C6–C7–C9 111°, C6–C7–C11 110°, O8–C7–C9 110°, O8–C7–C11 109°, C9–C7–C11 107°, C7–C9–N10 175°, C7–C11–O12 110°, C6–C13–C14 120°, C3–C14–C13 120°

Positions:
N1 4.095 -1.576 3.101
C2 3.180 -1.292 2.450
C3 2.048 -0.935 1.645
C4 0.878 -0.478 2.252
C5 -0.216 -0.132 1.473
C6 -0.146 -0.245 0.087
C7 -1.318 0.208 -0.756
O8 -2.500 0.139 -0.002
C9 -1.447 -0.625 -1.979
N10 -1.558 -1.185 -2.985
C11 -1.102 1.660 -1.219
O12 -2.259 2.138 -1.872
C13 1.021 -0.707 -0.517
C14 2.120 -1.049 0.256
H15 0.829 -0.401 3.328
H16 -1.129 0.211 1.933
H17 -3.140 0.706 -0.450
H18 -0.212 1.728 -1.847
H19 -0.965 2.270 -0.329
H20 -2.274 1.792 -2.769
H21 1.072 -0.816 -1.592
H22 3.026 -1.412 -0.206

## CC(C)/C=C\N(C)CN

Angles: C1–C2–C3 110°, C1–C2–C4 109°, C3–C2–C4 111°, C2–C4–C5 132°, C4–C5–N6 133°, C5–N6–C7 120°, C5–N6–C8 115°, C7–N6–C8 114°, N6–C8–N9 117°

Positions:
C1 -0.935 1.907 1.933
C2 -0.652 0.489 1.441
C3 -0.836 -0.508 2.586
C4 0.748 0.419 0.892
C5 1.268 -0.175 -0.197
N6 0.719 -0.990 -1.179
C7 -0.698 -1.274 -1.187
C8 1.306 -0.828 -2.500
N9 0.949 0.364 -3.248
H10 -1.944 1.985 2.339
H11 -0.235 2.180 2.725
H12 -0.830 2.632 1.128
H13 -1.378 0.259 0.665
H14 -0.682 -1.532 2.248
H15 -0.113 -0.309 3.379
H16 -1.836 -0.429 3.015
H17 1.488 0.912 1.514
H18 2.335 -0.049 -0.347
H19 -1.318 -0.402 -1.426
H20 -1.003 -1.656 -0.216
H21 -0.890 -2.045 -1.932
H22 2.388 -0.836 -2.379
H23 1.024 -1.694 -3.096
H24 1.169 1.195 -2.714
H25 -0.043 0.387 -3.443

## N[C@H](C(=O)NC[C@H]1CO1)c1ccncc1

Angles: N1–C2–C3 111°, N1–C2–C10 111°, C3–C2–C10 107°, C2–C3–O4 121°, C2–C3–N5 115°, O4–C3–N5 124°, C3–N5–C6 121°, N5–C6–C7 112°, C6–C7–C8 121°, C6–C7–O9 115°, C8–C7–O9 59°, C7–C8–O9 59°, C7–O9–C8 61°, C2–C10–C11 120°, C2–C10–C15 122°, C11–C10–C15 118°, C10–C11–C12 119°, C11–C12–N13 124°, C12–N13–C14 117°, N13–C14–C15 124°, C10–C15–C14 119°

Positions:
N1 1.288 -1.662 0.703
C2 0.771 -1.181 -0.575
C3 0.553 0.335 -0.543
O4 0.526 0.987 -1.575
N5 0.350 0.851 0.684
C6 0.124 2.268 0.874
C7 1.413 3.025 0.996
C8 1.536 4.160 1.905
O9 2.084 2.884 2.253
C10 -0.556 -1.824 -0.906
C11 -1.026 -1.808 -2.216
C12 -2.261 -2.376 -2.494
N13 -3.042 -2.950 -1.573
C14 -2.582 -2.955 -0.321
C15 -1.362 -2.409 0.063
H16 2.255 -1.387 0.810
H17 1.262 -2.673 0.728
H18 1.448 -1.351 -1.415
H19 0.483 0.235 1.469
H20 -0.466 2.409 1.778
H21 -0.438 2.635 0.017
H22 2.069 2.971 0.134
H23 2.267 4.930 1.702
H24 0.677 4.460 2.493
H25 -0.444 -1.346 -3.002
H26 -2.643 -2.375 -3.506
H27 -3.225 -3.417 0.418
H28 -1.058 -2.436 1.100

## N#CC[C@H]1CC[C@H]1c1ccccc1

Angles: N1–C2–C3 178°, C2–C3–C4 111°, C3–C4–C5 118°, C3–C4–C7 120°, C5–C4–C7 89°, C4–C5–C6 88°, C5–C6–C7 90°, C4–C7–C6 87°, C4–C7–C8 114°, C6–C7–C8 117°, C7–C8–C9 123°, C7–C8–C13 119°, C9–C8–C13 118°, C8–C9–C10 121°, C9–C10–C11 120°, C10–C11–C12 119°, C11–C12–C13 120°, C8–C13–C12 121°

Positions:
N1 -3.344 -0.260 1.564
C2 -2.294 -0.739 1.505
C3 -0.941 -1.294 1.454
C4 0.099 -0.256 1.844
C5 1.585 -0.660 1.784
C6 1.898 0.762 1.273
C7 0.413 0.929 0.868
C8 0.073 0.646 -0.569
C9 0.919 -0.061 -1.426
C10 0.532 -0.349 -2.732
C11 -0.708 0.065 -3.204
C12 -1.558 0.773 -2.361
C13 -1.169 1.059 -1.058
H14 -0.755 -1.656 0.442
H15 -0.891 -2.149 2.130
H16 -0.141 0.151 2.827
H17 1.756 -1.412 1.014
H18 2.053 -0.986 2.710
H19 2.152 1.432 2.092
H20 2.645 0.871 0.489
H21 -0.048 1.872 1.158
H22 1.890 -0.388 -1.085
H23 1.203 -0.895 -3.380
H24 -1.007 -0.158 -4.218
H25 -2.524 1.103 -2.717
H26 -1.840 1.604 -0.407